**Reaction energies (computed, isolated molecules, 298.15 K, from a machine-learned potential, ±0.7 kcal/mol)**

| reaction | type | reaction enthalpy (kcal/mol) |
| --- | --- | --- |
| OC1CCNCC1 + ClCl ⇌ OC1CCNC(Cl)C1 + Cl | chlorination of a saturated carbon | -36.6 |
| OC1CCNCC1 ⇌ O=C1CCNCC1 + [H][H] | loss of hydrogen from the alcohol | 14.7 |
| OC1CCNCC1 ⇌ C1=CCNCC1 + O | loss of water | 11.6 |
| OC1CCNCC1 + ClCl ⇌ OC1(Cl)CCNCC1 + Cl | chlorination of a saturated carbon | -35.8 |
| OCC1CCN(CO)CC1 ⇌ O=CC1CCN(CO)CC1 + [H][H] | loss of hydrogen from the alcohol | 17.1 |
| OCC1CCN(CO)CC1 ⇌ C=C1CCN(CO)CC1 + O | loss of water | 7.1 |
| OCC1CCN(CO)CC1 + ClCl ⇌ OCC1CCN(CO)C(Cl)C1 + Cl | chlorination of a saturated carbon | -36.1 |
| OCC1CCN(CO)CC1 + C ⇌ CC1CCN(CO)CC1 + CO | exchange of groups with methane | 5.4 |
| OCC1CCN(CO)CC1 + ClCl ⇌ OCC1CCN(CO)CC1Cl + Cl | chlorination of a saturated carbon | -31.2 |
| OCC1CCN(CO)CC1 ⇌ O=CN1CCC(CO)CC1 + [H][H] | loss of hydrogen from the alcohol | 1.0 |
| OCC1CCN(Cc2ccccc2)CC1 + C ⇌ CC1CCN(Cc2ccccc2)CC1 + CO | exchange of groups with methane | 5.4 |
| OCC1CCN(Cc2ccccc2)CC1 + C ⇌ CN1CCC(CO)CC1 + Cc1ccccc1 | exchange of groups with methane | 4.3 |
| OCC1CCN(Cc2ccccc2)CC1 + ClCl ⇌ OCC1CCN(Cc2ccccc2Cl)CC1 + Cl | chlorination of the aromatic ring | -28.8 |
| OCC1CCN(Cc2ccccc2)CC1 ⇌ C=C1CCN(Cc2ccccc2)CC1 + O | loss of water | 7.0 |
| OCC1CCN(Cc2ccccc2)CC1 + ClCl ⇌ OCC1CCN(Cc2ccccc2)C(Cl)C1 + Cl | chlorination of a saturated carbon | -30.8 |
| OCC1CCN(Cc2ccccc2)CC1 ⇌ O=CC1CCN(Cc2ccccc2)CC1 + [H][H] | loss of hydrogen from the alcohol | 17.1 |
| OCC1CCN(Cc2ccccc2)CC1 + ClCl ⇌ OCC1CCN(C(Cl)c2ccccc2)CC1 + Cl | chlorination of a saturated carbon | -33.5 |
| OCC1CCN(Cc2ccccc2)CC1 + ClCl ⇌ OCC1CCN(Cc2ccc(Cl)cc2)CC1 + Cl | chlorination of the aromatic ring | -29.6 |
| OCC1CCN(F)CC1 + ClCl ⇌ OCC1CCN(F)CC1Cl + Cl | chlorination of a saturated carbon | -31.3 |
| OCC1CCN(F)CC1 ⇌ O=CC1CCN(F)CC1 + [H][H] | loss of hydrogen from the alcohol | 16.8 |
| OCC1CCN(F)CC1 + ClCl ⇌ OCC1CCN(F)C(Cl)C1 + Cl | chlorination of a saturated carbon | -30.1 |
| OCC1CCN(F)CC1 ⇌ C=C1CCN(F)CC1 + O | loss of water | 6.5 |
| OCC1CCN(F)CC1 + C ⇌ CC1CCN(F)CC1 + CO | exchange of groups with methane | 4.3 |
| OCN1CCC(C(F)(F)F)CC1 + C ⇌ CC1CCN(CO)CC1 + FC(F)F | exchange of groups with methane | 9.5 |
| OCN1CCC(C(F)(F)F)CC1 + ClCl ⇌ OCN1CCC(C(F)(F)F)C(Cl)C1 + Cl | chlorination of a saturated carbon | -26.6 |
| OCN1CCC(C(F)(F)F)CC1 + ClCl ⇌ OCN1CCC(C(F)(F)F)CC1Cl + Cl | chlorination of a saturated carbon | -35.3 |
| OCN1CCC(C(F)(F)F)CC1 ⇌ O=CN1CCC(C(F)(F)F)CC1 + [H][H] | loss of hydrogen from the alcohol | 2.0 |
| OCN1CCC(C2CC2)CC1 + [H][H] ⇌ CCCC1CCN(CO)CC1 | opening of the three-membered ring with hydrogen | -35.3 |
| OCN1CCC(C2CC2)CC1 + [H][H] ⇌ CC(C)C1CCN(CO)CC1 | opening of the three-membered ring with hydrogen | -35.6 |
| OCN1CCC(C2CC2)CC1 + ClCl ⇌ OCN1CCC(C2CC2)CC1Cl + Cl | chlorination of a saturated carbon | -34.2 |
| OCN1CCC(C2CC2)CC1 ⇌ O=CN1CCC(C2CC2)CC1 + [H][H] | loss of hydrogen from the alcohol | 1.1 |
| OCN1CCC(C2CC2)CC1 + ClCl ⇌ OCN1CCC(C2CC2)C(Cl)C1 + Cl | chlorination of a saturated carbon | -31.3 |